**Bond dissociation enthalpy by substituent, computed (gas phase, 298.15 K, ±0.6 kcal/mol)**

substituent,molecule,product,bond dissociation enthalpy (kcal/mol)
mercapto,O=C1CC([N+](=O)[O-])CCN1S,O=C1[CH]C([N+](=O)[O-])CCN1S + [H],94.9
cyclopropyl,O=C1CC([N+](=O)[O-])CCN1C1CC1,O=C1[CH]C([N+](=O)[O-])CCN1C1CC1 + [H],95.4
vinyl,C=CN1CCC([N+](=O)[O-])CC1=O,C=CN1CCC([N+](=O)[O-])[CH]C1=O + [H],95.6
cyano,N#CN1CCC([N+](=O)[O-])CC1=O,N#CN1CCC([N+](=O)[O-])[CH]C1=O + [H],95.8
isopropyl,CC(C)N1CCC([N+](=O)[O-])CC1=O,CC(C)N1CCC([N+](=O)[O-])[CH]C1=O + [H],95.9
hydroxy,O=C1CC([N+](=O)[O-])CCN1O,O=C1[CH]C([N+](=O)[O-])CCN1O + [H],95.9
methylsulfonyl,CS(=O)(=O)N1CCC([N+](=O)[O-])CC1=O,CS(=O)(=O)N1CCC([N+](=O)[O-])[CH]C1=O + [H],95.9
trifluoromethyl,O=C1CC([N+](=O)[O-])CCN1C(F)(F)F,O=C1[CH]C([N+](=O)[O-])CCN1C(F)(F)F + [H],95.9
carboxy,O=C(O)N1CCC([N+](=O)[O-])CC1=O,O=C(O)N1CCC([N+](=O)[O-])[CH]C1=O + [H],96.0
methyl,CN1CCC([N+](=O)[O-])CC1=O,CN1CCC([N+](=O)[O-])[CH]C1=O + [H],96.3
acetamido,CC(=O)NN1CCC([N+](=O)[O-])CC1=O,CC(=O)NN1CCC([N+](=O)[O-])[CH]C1=O + [H],96.3
methoxy,CON1CCC([N+](=O)[O-])CC1=O,CON1CCC([N+](=O)[O-])[CH]C1=O + [H],96.4

substituent,molecule,product,bond dissociation enthalpy (kcal/mol)
mercapto,N#CCNc1cccc(S)c1,N#CC[NH] + Sc1c[c]ccc1,101.3
ethynyl,C#Cc1cccc(NCC#N)c1,C#Cc1c[c]ccc1 + N#CC[NH],101.4
vinyl,C=Cc1cccc(NCC#N)c1,C=Cc1c[c]ccc1 + N#CC[NH],101.4
methoxy,COc1cccc(NCC#N)c1,COc1c[c]ccc1 + N#CC[NH],101.5
cyclopropyl,N#CCNc1cccc(C2CC2)c1,N#CC[NH] + [c]1cccc(C2CC2)c1,101.6
hydroxy,N#CCNc1cccc(O)c1,N#CC[NH] + Oc1c[c]ccc1,101.6
methoxycarbonyl,COC(=O)c1cccc(NCC#N)c1,COC(=O)c1c[c]ccc1 + N#CC[NH],101.6
dimethylamino,CN(C)c1cccc(NCC#N)c1,CN(C)c1c[c]ccc1 + N#CC[NH],101.6
carboxy,N#CCNc1cccc(C(=O)O)c1,N#CC[NH] + O=C(O)c1c[c]ccc1,101.6
phenyl,N#CCNc1cccc(-c2ccccc2)c1,N#CC[NH] + [c]1cccc(-c2ccccc2)c1,101.8
carbamoyl,N#CCNc1cccc(C(N)=O)c1,N#CC[NH] + NC(=O)c1c[c]ccc1,102.1
methylsulfonyl,CS(=O)(=O)c1cccc(NCC#N)c1,CS(=O)(=O)c1c[c]ccc1 + N#CC[NH],102.7